Relaxed molecules: calculated positions (Å); atoms in the order of the SMILES, hydrogens last

atom x y z
C1 -4.339 -0.142 -0.728
C2 -3.147 -0.307 -0.140
C3 -2.071 0.662 -0.217
C4 -0.898 0.493 0.416
S5 0.341 1.721 0.456
C6 1.844 0.672 0.487
C7 1.846 -0.169 1.724
C8 1.842 -1.502 1.759
C9 2.015 -0.088 -0.817
N10 2.208 0.852 -1.913
H11 -4.560 0.749 -1.300
H12 -5.114 -0.888 -0.647
H13 -2.953 -1.205 0.434
H14 -2.244 1.559 -0.801
H15 -0.706 -0.403 0.998
H16 2.640 1.417 0.555
H17 1.829 0.388 2.655
H18 1.842 -2.027 2.703
H19 1.849 -2.101 0.860
H20 2.910 -0.707 -0.737
H21 1.159 -0.760 -0.954
H22 2.324 0.354 -2.786
H23 1.383 1.431 -2.008

SMILES: C=C/C=C/S[C@@H](C=C)CN

---

atom x y z
C1 1.362 -3.706 0.223
C2 0.226 -2.770 -0.088
O3 -0.927 -3.142 -0.115
C4 0.601 -1.328 -0.362
C5 -0.591 -0.415 -0.558
C6 -1.432 -0.714 -1.792
O7 -2.092 0.523 -2.115
C8 -1.440 1.570 -1.563
O9 -1.809 2.699 -1.690
C10 -0.217 1.052 -0.809
C11 0.140 1.856 0.395
C12 -0.671 2.618 1.189
C13 0.020 3.192 2.292
C14 1.343 2.860 2.316
S15 1.755 1.851 0.995
H16 1.848 -3.396 1.148
H17 2.115 -3.664 -0.565
H18 0.988 -4.721 0.326
H19 1.219 -0.974 0.468
H20 1.249 -1.311 -1.245
H21 -1.235 -0.461 0.323
H22 -0.807 -1.004 -2.641
H23 -2.192 -1.468 -1.627
H24 0.606 1.082 -1.534
H25 -1.713 2.786 0.972
H26 -0.444 3.830 3.029
H27 2.094 3.157 3.027

SMILES: CC(=O)C[C@@H]1COC(=O)[C@H]1c1cccs1